Isomers of C9H8BNO3, computed (gas phase, 298.15 K, ±0.01 eV)

isomer	ΔH relative to the lowest isomer listed (eV)
C#Cc1cc(/C=N\O)ccc1B(O)O	0.098
C#Cc1cc(/C=N/O)ccc1B(O)O	0.000